# Bonds broken and formed (computed, isolated molecules, 298.15 K, bond dissociation enthalpies in kJ/mol, ±2 kJ/mol)

N#Cn1nnc(O)n1 + hydrogen chloride, Cl -> N#Cn1nnc(Cl)n1 + water, O
Broken: C-O in N#Cn1nnc(O)n1 514.8, Cl-H in hydrogen chloride, Cl 431.1
Formed: C-Cl in N#Cn1nnc(Cl)n1 423.4, O-H in water, O 496.4
ΔH = 945.9 - 919.8 = 26.1 kJ/mol